Computed conformers (gas phase, atoms numbered as in the SMILES, hydrogens last, machine-learned potential, ±0.1 kcal/mol)

O=C[C@H]1C(=O)OC[C@@H]1c1ccc(C(F)(F)F)cc1:

conformer	shape	ΔE (kcal/mol)
1	O1-C2-C3-C4 -122°; C7-C8-C9-C10 129°; C11-C12-C13-F14 -27°	0.00
2	O1-C2-C3-C4 -117°; C7-C8-C9-C10 144°; C11-C12-C13-F14 -151°	0.21
3	O1-C2-C3-C4 -129°; C7-C8-C9-C10 -153°; C11-C12-C13-F14 39°	1.02
4	O1-C2-C3-C4 136°; C7-C8-C9-C10 59°; C11-C12-C13-F14 -31°	2.15

Clc1ccc(C[C@H](Cl)Br)cc1:

conformer	shape	ΔE (kcal/mol)
1	C4-C5-C6-C7 -82°; C5-C6-C7-Cl8 -66°	0.00
2	C4-C5-C6-C7 -88°; C5-C6-C7-Cl8 62°	0.58
3	C4-C5-C6-C7 -7°; C5-C6-C7-Cl8 65°	3.24

NC(=O)C/C(O)=C\CCO:

conformer	shape	ΔE (kcal/mol)
1	H11-N1-C2-O3 -10°; N1-C2-C4-C5 -105°; C2-C4-C5-O6 -58°; C4-C5-O6-H15 18°; C5-C7-C8-C9 -97°; hydrogen bond N1-H···O10 2.13 Å; hydrogen bond O6-H···O3 2.02 Å	0.00
2	H11-N1-C2-O3 11°; N1-C2-C4-C5 71°; C2-C4-C5-O6 -91°; C4-C5-O6-H15 173°; C5-C7-C8-C9 -107°; hydrogen bond O10-H···O3 2.04 Å	1.07
3	H11-N1-C2-O3 179°; N1-C2-C4-C5 133°; C2-C4-C5-O6 53°; C4-C5-O6-H15 -26°; C5-C7-C8-C9 -98°; hydrogen bond O6-H···O3 1.84 Å	1.14
4	H11-N1-C2-O3 -179°; N1-C2-C4-C5 -136°; C2-C4-C5-O6 -51°; C4-C5-O6-H15 26°; C5-C7-C8-C9 88°; hydrogen bond O6-H···O3 1.84 Å	2.51
5	H11-N1-C2-O3 1°; N1-C2-C4-C5 132°; C2-C4-C5-O6 53°; C4-C5-O6-H15 -26°; C5-C7-C8-C9 -101°; hydrogen bond O6-H···O3 1.85 Å	3.17

Cc1ccc(N[C@H](C(=O)O)c2cccs2)cc1:

conformer	shape	ΔE (kcal/mol)
1	C4-C5-N6-C7 -22°; C5-N6-C7-C8 -152°; N6-C7-C8-O9 0°; C7-C8-O10-H25 -180°; N6-C7-C11-C12 -155°	0.00
2	C4-C5-N6-C7 20°; C5-N6-C7-C8 175°; N6-C7-C8-O9 -25°; C7-C8-O10-H25 176°; N6-C7-C11-C12 30°	0.86
3	C4-C5-N6-C7 -157°; C5-N6-C7-C8 -84°; N6-C7-C8-O9 158°; C7-C8-O10-H25 6°; N6-C7-C11-C12 -130°	1.33
4	C4-C5-N6-C7 -21°; C5-N6-C7-C8 -58°; N6-C7-C8-O9 -37°; C7-C8-O10-H25 177°; N6-C7-C11-C12 -111°	1.99
5	C4-C5-N6-C7 -21°; C5-N6-C7-C8 -153°; N6-C7-C8-O9 18°; C7-C8-O10-H25 9°; N6-C7-C11-C12 33°; hydrogen bond N6-H···O9 2.11 Å	2.72

N[C@H]1CN[C@H](C(=O)OCS(=O)(=O)N[C@H]2CC[C@H](OC(F)(F)F)N2)O1:

conformer	shape	ΔE (kcal/mol)
1	H25-N1-C2-C3 179°; N4-C5-C6-O7 -11°; C5-C6-O8-C9 166°; C6-O8-C9-S10 -95°; O8-C9-S10-O11 -173°; hydrogen bond N4-H···O7 2.19 Å	0.00
2	H25-N1-C2-C3 -61°; N4-C5-C6-O7 -73°; C5-C6-O8-C9 -167°; C6-O8-C9-S10 109°; O8-C9-S10-O11 -170°	0.34
3	H25-N1-C2-C3 -180°; N4-C5-C6-O7 -26°; C5-C6-O8-C9 176°; C6-O8-C9-S10 -159°; O8-C9-S10-O11 63°	0.60
4	H25-N1-C2-C3 -173°; N4-C5-C6-O7 10°; C5-C6-O8-C9 -20°; C6-O8-C9-S10 -85°; O8-C9-S10-O11 -169°	0.71
5	H25-N1-C2-C3 178°; N4-C5-C6-O7 147°; C5-C6-O8-C9 -176°; C6-O8-C9-S10 73°; O8-C9-S10-O11 148°; hydrogen bond N13-H···O7 2.13 Å; hydrogen bond N23-H···O11 2.16 Å	4.43

N[C@H]1CN[C@H](C(=O)OCS(=O)(=O)N[C@@H]2CC[C@H](OC(F)(F)F)N2)O1:

conformer	shape	ΔE (kcal/mol)
1	H25-N1-C2-C3 -179°; N4-C5-C6-O7 -32°; C5-C6-O8-C9 171°; C6-O8-C9-S10 -95°; O8-C9-S10-O11 165°	0.00
2	H25-N1-C2-C3 171°; N4-C5-C6-O7 -25°; C5-C6-O8-C9 158°; C6-O8-C9-S10 -99°; O8-C9-S10-O11 167°	0.13
3	H25-N1-C2-C3 -59°; N4-C5-C6-O7 -22°; C5-C6-O8-C9 -180°; C6-O8-C9-S10 95°; O8-C9-S10-O11 87°	4.13
4	H25-N1-C2-C3 -61°; N4-C5-C6-O7 -8°; C5-C6-O8-C9 167°; C6-O8-C9-S10 -94°; O8-C9-S10-O11 -77°; hydrogen bond N4-H···O7 2.19 Å	4.23